Relaxed molecules: computed positions (bohr); atoms in no particular order

{"atoms": ["H", "C", "H", "H", "H", "C", "C", "C", "H", "S", "C", "H", "H", "H", "N", "C", "N", "C", "C", "H", "H"],
 "positions": [[-7.165, 2.667, 1.011], [3.948, 0.201, -0.695], [1.357, 0.391, 3.642], [-0.099, -4.709, -0.973], [-0.48, -2.316, 3.118], [-6.245, 3.674, 2.542], [0.268, -0.621, 2.21], [1.924, -1.316, 0.022], [2.677, -5.653, -4.618], [-3.949, 1.672, 4.038], [3.008, -3.986, -3.477], [-5.336, 5.358, 1.805], [4.403, 1.896, 0.355], [6.974, 0.676, -3.359], [4.955, -2.541, -4.172], [-1.954, 1.041, 1.459], [-2.432, 1.947, -0.714], [1.453, -3.459, -1.428], [5.391, -0.483, -2.779], [-1.093, 1.395, -1.981], [-7.607, 4.17, 3.996]]}

Bonds of each atom but hydrogen, with their lengths:
C2: C8 2.629, H13 2.045, C19 2.625
C6: H1 2.050, S10 3.394, H12 2.051, H21 2.053
C7: H3 2.064, H5 2.063, C8 2.831, C16 2.875
C8: C2 2.629, C7 2.831, C18 2.630
S10: C6 3.394, C16 3.321
C11: H9 2.047, N15 2.522, C18 2.626
N15: C11 2.522, C19 2.523
C16: C7 2.875, S10 3.321, N17 2.402
N17: C16 2.402, H20 1.924
C18: H4 2.044, C8 2.630, C11 2.626
C19: C2 2.625, H14 2.046, N15 2.523

Double bond: C16=N17
Aromatic bonds: C2:C8, C2:C19, C8:C18, C11:N15, C11:C18, N15:C19

SMILES: CSC(=N)Cc1ccncc1

Atoms in the order of the SMILES: C6, S10, C16, N17, C7, C8, C2, C19, N15, C11, C18


{"atoms": ["O", "C", "C", "H", "O", "N", "H", "Cl", "C", "C", "H", "H"],
 "positions": [[3.593, -0.937, 5.175], [0.534, 0.653, 2.642], [-0.438, -0.435, -1.892], [1.085, -1.771, -2.09], [3.583, -2.176, 1.266], [2.727, -0.943, 3.028], [-1.637, -1.02, -5.672], [-4.437, 2.01, -3.976], [-0.794, 0.842, 0.496], [-1.924, -0.046, -3.906], [0.081, 1.686, 4.333], [-2.373, 2.139, 0.598]]}

Bonds of each atom but hydrogen, with their lengths:
O1: N6 2.315
C2: N6 2.740, C9 2.531, H11 2.033
C3: H4 2.036, C9 2.731, C10 2.533
O5: N6 2.315
N6: O1 2.315, C2 2.740, O5 2.315
Cl8: C10 3.248
C9: C2 2.531, C3 2.731, H12 2.046
C10: C3 2.533, H7 2.037, Cl8 3.248

Double bonds: C2=C9, C3=C10, O5=N6

SMILES: O=[N+]([O-])/C=C\C=C/Cl

Atoms in the order of the SMILES: O5, N6, O1, C2, C9, C3, C10, Cl8